## Proton affinities (calculated, gas phase, 298.15 K, from a machine-learned potential, ±2 kJ/mol)

### CC(C)(CC#N)C1CC1

ion formed,atom,proton affinity (kJ/mol)
CC(C)(CC#[NH+])C1CC1,N,815

### CC(C)(CC#N)[N+](=O)[O-]

ion formed,atom,proton affinity (kJ/mol)
CC(C)(CC#[NH+])[N+](=O)[O-],N,788

### CC(C)(CC(=O)O)C(=O)O

ion formed,atom,proton affinity (kJ/mol)
CC(C)(CC(O)=[OH+])C(=O)O,O,879
CC(C)(CC(=O)O)C(O)=[OH+],O,878

### CC(C)(CC(=O)O)C(N)=O

ion formed,atom,proton affinity (kJ/mol)
CC(C)(CC(=O)O)C(N)=[OH+],O,930

### CC(C)(CC(=O)O)C1CC1

ion formed,atom,proton affinity (kJ/mol)
CC(C)(CC(O)=[OH+])C1CC1,O,852

### CC(C)(CC(=O)O)Cc1ccccc1

ion formed,atom,proton affinity (kJ/mol)
CC(C)(CC(O)=[OH+])Cc1ccccc1,O,858

### CC(C)(CC(=O)O)S(C)(=O)=O

ion formed,atom,proton affinity (kJ/mol)
CC(C)(CC(O)=[OH+])S(C)(=O)=O,O,878
CC(C)(CC(=O)O)S(C)(=O)=[OH+],O,877

### CC(C)(CC(F)(F)F)C(=O)O

ion formed,atom,proton affinity (kJ/mol)
CC(C)(CC(F)(F)F)C(O)=[OH+],O,803

### CC(C)(CC(F)(F)F)S(C)(=O)=O

ion formed,atom,proton affinity (kJ/mol)
CC(C)(CC(F)(F)F)S(C)(=O)=[OH+],O,817

### CC(C)(CC(N)=O)C(N)=O

ion formed,atom,proton affinity (kJ/mol)
CC(C)(CC(N)=O)C(N)=[OH+],O,959
CC(C)(CC(N)=[OH+])C(N)=O,O,917